## Calculated conformers (gas phase, atoms numbered as in the SMILES, hydrogens last, machine-learned potential, ±0.1 kcal/mol)

### CC[C@]1(C(N)=O)CC[C@H]2[C@H](C1)[C@H]2NO

conformer: shape | relative energy (kcal/mol)
1: C1-C2-C3-C4 -56°; C2-C3-C4-N5 -74°; C3-C4-N5-H20 8°; C10-C12-N13-O14 -97°; C12-N13-O14-H32 118° | 0.00
2: C1-C2-C3-C4 -56°; C2-C3-C4-N5 -75°; C3-C4-N5-H20 7°; C10-C12-N13-O14 164°; C12-N13-O14-H32 -115° | 0.11
3: C1-C2-C3-C4 -56°; C2-C3-C4-N5 -74°; C3-C4-N5-H20 9°; C10-C12-N13-O14 -71°; C12-N13-O14-H32 -125° | 1.09
4: C1-C2-C3-C4 54°; C2-C3-C4-N5 62°; C3-C4-N5-H20 -179°; C10-C12-N13-O14 -71°; C12-N13-O14-H32 -125° | 1.17
5: C1-C2-C3-C4 170°; C2-C3-C4-N5 71°; C3-C4-N5-H20 -12°; C10-C12-N13-O14 -97°; C12-N13-O14-H32 120° | 1.38

### CC[C@]1(C(N)=O)CC[C@@H]2[C@H](C1)[C@H]2NO

1: C1-C2-C3-C4 -54°; C2-C3-C4-N5 117°; C3-C4-N5-H20 -7°; C10-C12-N13-O14 159°; C12-N13-O14-H32 -120° | 0.00
2: C1-C2-C3-C4 -51°; C2-C3-C4-N5 -58°; C3-C4-N5-H20 175°; C10-C12-N13-O14 159°; C12-N13-O14-H32 -120° | 0.16
3: C1-C2-C3-C4 -50°; C2-C3-C4-N5 -59°; C3-C4-N5-H20 174°; C10-C12-N13-O14 -94°; C12-N13-O14-H32 118° | 0.28
4: C1-C2-C3-C4 173°; C2-C3-C4-N5 -89°; C3-C4-N5-H20 -2°; C10-C12-N13-O14 160°; C12-N13-O14-H32 -120° | 1.02
5: C1-C2-C3-C4 59°; C2-C3-C4-N5 51°; C3-C4-N5-H20 8°; C10-C12-N13-O14 161°; C12-N13-O14-H32 -118° | 2.26